Computed enthalpies of homolysis (gas phase, 298.15 K, ±2 kJ/mol)

COC(=O)CNC(=O)C(CSC)C(C)C

bond  radicals formed                      enthalpy of homolysis (kJ/mol)
N-H   COC(=O)C[N]C(=O)C(CSC)C(C)C + [H]    464.9
C-H   [CH2]C(C)C(CSC)C(=O)NCC(=O)OC + [H]  426.0
C-O   C[O] + CSCC(C(=O)NC[C]=O)C(C)C       420.2
C-H   [CH2]OC(=O)CNC(=O)C(CSC)C(C)C + [H]  417.9
C-N   COC(=O)C[NH] + CSCC([C]=O)C(C)C      407.4
C-H   COC(=O)CNC(=O)C(CSC)[C](C)C + [H]    401.2
C-H   [CH2]SCC(C(=O)NCC(=O)OC)C(C)C + [H]  389.9
C-H   COC(=O)CNC(=O)C([CH]SC)C(C)C + [H]   387.4
C-N   [CH2]C(=O)OC + CSCC(C([NH])=O)C(C)C  386.7
C-H   COC(=O)CNC(=O)[C](CSC)C(C)C + [H]    375.7
C-O   [CH3] + CSCC(C(=O)NCC([O])=O)C(C)C   372.1
C-C   C[CH]C(CSC)C(=O)NCC(=O)OC + [CH3]    368.4
C-C   CO[C]=O + [CH2]NC(=O)C(CSC)C(C)C     365.6
C-C   COC(=O)CN[C]=O + CSC[CH]C(C)C        358.2
C-H   COC(=O)[CH]NC(=O)C(CSC)C(C)C + [H]   352.4
C-C   COC(=O)CNC(=O)[CH]CSC + C[CH]C       330.2
C-C   COC(=O)CNC(=O)[CH]C(C)C + [CH2]SC    317.3
C-S   [CH2]C(C(=O)NCC(=O)OC)C(C)C + C[S]   305.0
C-S   COC(=O)CNC(=O)C(C[S])C(C)C + [CH3]   302.9

COC(CBr)C(=O)NCCl

bond  radicals formed              enthalpy of homolysis (kJ/mol)
N-H   COC(CBr)C(=O)[N]CCl + [H]    473.4
C-N   COC([C]=O)CBr + [NH]CCl      417.2
C-H   COC([CH]Br)C(=O)NCCl + [H]   415.6
C-N   COC(CBr)C([NH])=O + [CH2]Cl  413.1
C-H   [CH2]OC(CBr)C(=O)NCCl + [H]  408.8
C-H   COC(CBr)C(=O)N[CH]Cl + [H]   398.6
C-H   CO[C](CBr)C(=O)NCCl + [H]    356.2
C-O   [CH3] + [O]C(CBr)C(=O)NCCl   354.7
C-C   CO[CH]CBr + O=[C]NCCl        338.6
C-O   C[O] + O=C([CH]CBr)NCCl      336.5
C-C   CO[CH]C(=O)NCCl + [CH2]Br    329.0
C-Cl  [CH2]NC(=O)C(CBr)OC + [Cl]   325.0
C-Br  [CH2]C(OC)C(=O)NCCl + [Br]   295.2

COC(CC(=O)O)C(=O)NCC=O

bond  radicals formed                   enthalpy of homolysis (kJ/mol)
N-H   COC(CC(=O)O)C(=O)[N]CC=O + [H]    474.7
O-H   COC(CC([O])=O)C(=O)NCC=O + [H]    461.4
C-O   COC(C[C]=O)C(=O)NCC=O + [OH]      460.1
C-N   COC([C]=O)CC(=O)O + [NH]CC=O      420.4
C-H   [CH2]OC(CC(=O)O)C(=O)NCC=O + [H]  410.3
C-H   COC([CH]C(=O)O)C(=O)NCC=O + [H]   405.8
C-C   [CH2]C(OC)C(=O)NCC=O + O=[C]O     394.3
C-N   COC(CC(=O)O)C([NH])=O + [CH2]C=O  387.0
C-H   COC(CC(=O)O)C(=O)NC[C]=O + [H]    383.3
C-H   CO[C](CC(=O)O)C(=O)NCC=O + [H]    372.6
C-C   CO[CH]CC(=O)O + O=[C]NCC=O        361.1
C-O   [CH3] + [O]C(CC(=O)O)C(=O)NCC=O   352.4
C-O   C[O] + O=CCNC(=O)[CH]CC(=O)O      337.7
C-H   COC(CC(=O)O)C(=O)N[CH]C=O + [H]   336.1
C-C   [CH2]NC(=O)C(CC(=O)O)OC + [CH]=O  325.7
C-C   CO[CH]C(=O)NCC=O + [CH2]C(=O)O    321.8